Calculated tautomeric equilibria (isolated molecules, 298.15 K, ±1.9 kJ/mol):

tautomer A,tautomer B,ΔH (A to B) (kJ/mol),ΔG (A to B) (kJ/mol)
CSCOC(=O)C(N)CO,CSCOC(O)=C(N)CO,116.2,111.4
CSCOC(=O)C(N)CO,CSCOC(O)C(N)C=O,61.0,59.0
CSCOC(=O)C(N)CO,CSCOC(O)C(=N)CO,76.3,78.4
CSCOC(=O)C(N)CO,CSCOC(O)C(N)=CO,83.9,82.1
CSCOC(=O)C(N)F,CSCOC(O)C(=N)F,73.0,72.2
CSCOC(=O)C(N)F,CSCOC(O)=C(N)F,111.7,111.8
CSCOC(=O)C(N)N,CSCOC(O)C(=N)N,33.0,33.7
CSCOC(=O)C(N)N,CSCOC(O)=C(N)N,94.1,93.9
CSCOC(=O)C(N)N(C)C,CSCOC(O)=C(N)N(C)C,87.9,85.6
CSCOC(=O)C(N)N(C)C,CSCOC(O)C(=N)N(C)C,30.6,29.7
CSCOC(=O)C(N)S,CSCOC(O)C(N)=S,22.9,25.8
CSCOC(=O)C(N)S,CSCOC(O)C(=N)S,61.9,63.8
CSCOC(=O)C(N)S,CSCOC(O)=C(N)S,82.3,83.5
CSCOC(=O)C(N)SC,CSCOC(O)=C(N)SC,94.9,93.5
CSCOC(=O)C(N)SC,CSCOC(O)C(=N)SC,63.2,65.9